## Bond strengths (calculated, isolated molecules, 298.15 K, some bonds left out, machine-learned potential, ±0.7 kcal/mol)

### CC(C)(C)N(N)c1nnnn1COC(=O)Oc1[nH]cnc1CO

| bond | radicals formed | bond dissociation enthalpy (kcal/mol) |
| --- | --- | --- |
| C-C | methyl radical ([CH3]) + C[C](C)N(N)c1nnnn1COC(=O)Oc1[nH]cnc1CO | 82.8 |
| C-N | tert-butyl radical (C[C](C)C) + N[N]c1nnnn1COC(=O)Oc1[nH]cnc1CO | 55.8 |
| N-N | CC(C)(C)[N]c1nnnn1COC(=O)Oc1[nH]cnc1CO + amino radical ([NH2]) | 55.1 |
| C-N | CC(C)(C)[N]N + O=C(OCn1[c]nnn1)Oc1[nH]cnc1CO | 96.2 |
| C-N | CC(C)(C)N(N)C1=NN=N[N]1 + [CH2]OC(=O)Oc1[nH]cnc1CO | 75.8 |
| C-O | CC(C)(C)N(N)c1nnnn1C[O] + O=[C]Oc1[nH]cnc1CO | 103.9 |
| C-O | CC(C)(C)N(N)c1nnnn1CO[C]=O + [O]c1[nH]cnc1CO | 61.9 |
| C-O | CC(C)(C)N(N)c1nnnn1COC([O])=O + OCc1[c][nH]cn1 | 107.0 |
| C-C | CC(C)(C)N(N)c1nnnn1COC(=O)Oc1[c]nc[nH]1 + [CH2]O | 109.8 |
| C-O | [CH2]c1nc[nH]c1OC(=O)OCn1nnnc1N(N)C(C)(C)C + hydroxyl radical ([OH]) | 84.5 |
| C-H | [CH2]C(C)(C)N(N)c1nnnn1COC(=O)Oc1[nH]cnc1CO + hydrogen atom ([H]) | 102.1 |
| N-H | CC(C)(C)N([NH])c1nnnn1COC(=O)Oc1[nH]cnc1CO + hydrogen atom ([H]) | 83.3 |
| C-H | CC(C)(C)N(N)c1nnnn1[CH]OC(=O)Oc1[nH]cnc1CO + hydrogen atom ([H]) | 100.6 |
| N-H | CC(C)(C)N(N)c1nnnn1COC(=O)OC1=C(CO)N=C[N]1 + hydrogen atom ([H]) | 89.6 |
| C-H | CC(C)(C)N(N)c1nnnn1COC(=O)Oc1[nH][c]nc1CO + hydrogen atom ([H]) | 116.9 |
| C-H | CC(C)(C)N(N)c1nnnn1COC(=O)Oc1[nH]cnc1[CH]O + hydrogen atom ([H]) | 85.1 |
| O-H | CC(C)(C)N(N)c1nnnn1COC(=O)Oc1[nH]cnc1C[O] + hydrogen atom ([H]) | 106.3 |

### CC(C)(C)N(O)C(=C(C#N)B(O)O)c1nnon1

| bond | radicals formed | bond dissociation enthalpy (kcal/mol) |
| --- | --- | --- |
| C-C | methyl radical ([CH3]) + C[C](C)N(O)C(=C(C#N)B(O)O)c1nnon1 | 74.9 |
| C-N | tert-butyl radical (C[C](C)C) + N#CC(B(O)O)=C([N]O)c1nnon1 | 60.1 |
| N-O | CC(C)(C)[N]C(=C(C#N)B(O)O)c1nnon1 + hydroxyl radical ([OH]) | 46.8 |
| C-N | CC(C)(C)[N]O + N#CC(=[C]c1nnon1)B(O)O | 77.5 |
| C-C | CC(C)(C)N(O)C(=[C]B(O)O)c1nnon1 + [C]#N | 129.2 |
| C-B | CC(C)(C)N(O)C(=[C]C#N)c1nnon1 + O[B]O | 114.5 |
| B-O | CC(C)(C)N(O)C(=C([B]O)C#N)c1nnon1 + hydroxyl radical ([OH]) | 150.7 |
| C-C | CC(C)(C)N(O)[C]=C(C#N)B(O)O + [c]1nnon1 | 106.0 |
| C-H | [CH2]C(C)(C)N(O)C(=C(C#N)B(O)O)c1nnon1 + hydrogen atom ([H]) | 103.6 |
| O-H | CC(C)(C)N([O])C(=C(C#N)B(O)O)c1nnon1 + hydrogen atom ([H]) | 73.6 |
| O-H | CC(C)(C)N(O)C(=C(C#N)B([O])O)c1nnon1 + hydrogen atom ([H]) | 116.5 |

### CC(C)(C)N(O)C(Cc1nnn[nH]1)c1sncc1CO

| bond | radicals formed | bond dissociation enthalpy (kcal/mol) |
| --- | --- | --- |
| C-C | methyl radical ([CH3]) + C[C](C)N(O)C(Cc1nnn[nH]1)c1sncc1CO | 84.8 |
| C-N | tert-butyl radical (C[C](C)C) + OCc1cnsc1C(Cc1nnn[nH]1)[N]O | 66.7 |
| N-O | CC(C)(C)[N]C(Cc1nnn[nH]1)c1sncc1CO + hydroxyl radical ([OH]) | 61.8 |
| C-N | CC(C)(C)[N]O + OCc1cnsc1[CH]Cc1nnn[nH]1 | 54.8 |
| C-C | CC(C)(C)N(O)[CH]c1sncc1CO + [CH2]c1nnn[nH]1 | 66.1 |
| C-C | [CH2]C(c1sncc1CO)N(O)C(C)(C)C + [c]1nnn[nH]1 | 117.9 |
| C-C | CC(C)(C)N(O)[CH]Cc1nnn[nH]1 + OCc1[c]snc1 | 101.7 |
| C-C | CC(C)(C)N(O)C(Cc1nnn[nH]1)c1[c]cns1 + [CH2]O | 104.7 |
| C-O | [CH2]c1cnsc1C(Cc1nnn[nH]1)N(O)C(C)(C)C + hydroxyl radical ([OH]) | 83.4 |
| C-H | [CH2]C(C)(C)N(O)C(Cc1nnn[nH]1)c1sncc1CO + hydrogen atom ([H]) | 102.8 |
| O-H | CC(C)(C)N([O])C(Cc1nnn[nH]1)c1sncc1CO + hydrogen atom ([H]) | 71.0 |
| C-H | CC(C)(C)N(O)[C](Cc1nnn[nH]1)c1sncc1CO + hydrogen atom ([H]) | 85.7 |
| C-H | CC(C)(C)N(O)C([CH]c1nnn[nH]1)c1sncc1CO + hydrogen atom ([H]) | 91.9 |
| N-H | CC(C)(C)N(O)C(CC1=NN=N[N]1)c1sncc1CO + hydrogen atom ([H]) | 111.1 |
| C-H | CC(C)(C)N(O)C(Cc1nnn[nH]1)c1sn[c]c1CO + hydrogen atom ([H]) | 111.1 |
| C-H | CC(C)(C)N(O)C(Cc1nnn[nH]1)c1sncc1[CH]O + hydrogen atom ([H]) | 85.4 |
| O-H | CC(C)(C)N(O)C(Cc1nnn[nH]1)c1sncc1C[O] + hydrogen atom ([H]) | 105.8 |

### CC(C)(C)N(O)C1CCCCCN1

| bond | radicals formed | bond dissociation enthalpy (kcal/mol) |
| --- | --- | --- |
| C-C | methyl radical ([CH3]) + C[C](C)N(O)C1CCCCCN1 | 81.6 |
| C-N | tert-butyl radical (C[C](C)C) + O[N]C1CCCCCN1 | 60.2 |
| N-O | CC(C)(C)[N]C1CCCCCN1 + hydroxyl radical ([OH]) | 60.5 |
| C-N | CC(C)(C)[N]O + [CH]1CCCCCN1 | 55.8 |
| C-H | [CH2]C(C)(C)N(O)C1CCCCCN1 + hydrogen atom ([H]) | 101.2 |
| O-H | CC(C)(C)N([O])C1CCCCCN1 + hydrogen atom ([H]) | 69.3 |
| C-H | CC(C)(C)N(O)[C]1CCCCCN1 + hydrogen atom ([H]) | 85.1 |
| C-H | CC(C)(C)N(O)C1[CH]CCCCN1 + hydrogen atom ([H]) | 96.1 |
| C-H | CC(C)(C)N(O)C1C[CH]CCCN1 + hydrogen atom ([H]) | 94.6 |
| C-H | CC(C)(C)N(O)C1CC[CH]CCN1 + hydrogen atom ([H]) | 96.4 |
| C-H | CC(C)(C)N(O)C1CCC[CH]CN1 + hydrogen atom ([H]) | 97.4 |
| C-H | CC(C)(C)N(O)C1CCCC[CH]N1 + hydrogen atom ([H]) | 91.8 |
| N-H | CC(C)(C)N(O)C1CCCCC[N]1 + hydrogen atom ([H]) | 90.7 |

### CC(C)(C)N1CC(Cc2ccccc2)CCC1S(C)(=O)=O

| bond | radicals formed | bond dissociation enthalpy (kcal/mol) |
| --- | --- | --- |
| C-C | methyl radical ([CH3]) + C[C](C)N1CC(Cc2ccccc2)CCC1S(C)(=O)=O | 80.7 |
| C-N | tert-butyl radical (C[C](C)C) + CS(=O)(=O)C1CCC(Cc2ccccc2)C[N]1 | 74.1 |
| C-C | CC(C)(C)N1C[CH]CCC1S(C)(=O)=O + benzyl radical ([CH2]c1ccccc1) | 79.0 |
| C-C | [CH2]C1CCC(S(C)(=O)=O)N(C(C)(C)C)C1 + phenyl radical ([c]1ccccc1) | 104.6 |
| C-S | CC(C)(C)N1[CH]CCC(Cc2ccccc2)C1 + C[S](=O)=O | 61.8 |
| C-S | CC(C)(C)N1CC(Cc2ccccc2)CCC1[S](=O)=O + methyl radical ([CH3]) | 57.8 |
| C-H | [CH2]C(C)(C)N1CC(Cc2ccccc2)CCC1S(C)(=O)=O + hydrogen atom ([H]) | 101.5 |
| C-H | CC(C)(C)N1[CH]C(Cc2ccccc2)CCC1S(C)(=O)=O + hydrogen atom ([H]) | 92.0 |
| C-H | CC(C)(C)N1C[C](Cc2ccccc2)CCC1S(C)(=O)=O + hydrogen atom ([H]) | 97.5 |
| C-H | CC(C)(C)N1CC([CH]c2ccccc2)CCC1S(C)(=O)=O + hydrogen atom ([H]) | 89.3 |
| C-H | CC(C)(C)N1CC(Cc2[c]cccc2)CCC1S(C)(=O)=O + hydrogen atom ([H]) | 112.7 |
| C-H | CC(C)(C)N1CC(Cc2c[c]ccc2)CCC1S(C)(=O)=O + hydrogen atom ([H]) | 112.5 |
| C-H | CC(C)(C)N1CC(Cc2cc[c]cc2)CCC1S(C)(=O)=O + hydrogen atom ([H]) | 112.9 |
| C-H | CC(C)(C)N1CC(Cc2ccccc2)[CH]CC1S(C)(=O)=O + hydrogen atom ([H]) | 99.5 |
| C-H | CC(C)(C)N1CC(Cc2ccccc2)C[CH]C1S(C)(=O)=O + hydrogen atom ([H]) | 97.6 |
| C-H | CC(C)(C)N1CC(Cc2ccccc2)CC[C]1S(C)(=O)=O + hydrogen atom ([H]) | 91.3 |
| C-H | [CH2]S(=O)(=O)C1CCC(Cc2ccccc2)CN1C(C)(C)C + hydrogen atom ([H]) | 103.7 |

### CC(C)(C)N1OCC(C#N)C1C(N)=O

| bond | radicals formed | bond dissociation enthalpy (kcal/mol) |
| --- | --- | --- |
| C-C | methyl radical ([CH3]) + C[C](C)N1OCC(C#N)C1C(N)=O | 82.7 |
| C-N | tert-butyl radical (C[C](C)C) + N#CC1CO[N]C1C(N)=O | 66.0 |
| C-C | CC(C)(C)N1OC[CH]C1C(N)=O + [C]#N | 117.8 |
| C-C | CC(C)(C)N1[CH]C(C#N)CO1 + N[C]=O | 81.8 |
| C-N | CC(C)(C)N1OCC(C#N)C1[C]=O + amino radical ([NH2]) | 104.0 |
| C-H | [CH2]C(C)(C)N1OCC(C#N)C1C(N)=O + hydrogen atom ([H]) | 101.6 |
| C-H | CC(C)(C)N1O[CH]C(C#N)C1C(N)=O + hydrogen atom ([H]) | 95.4 |
| C-H | CC(C)(C)N1OC[C](C#N)C1C(N)=O + hydrogen atom ([H]) | 92.6 |
| C-H | CC(C)(C)N1OCC(C#N)[C]1C(N)=O + hydrogen atom ([H]) | 90.3 |
| N-H | CC(C)(C)N1OCC(C#N)C1C([NH])=O + hydrogen atom ([H]) | 115.1 |

### CC(C)(C)NC(Cl)C(N)n1ncc([N+](=O)[O-])n1

| bond | radicals formed | bond dissociation enthalpy (kcal/mol) |
| --- | --- | --- |
| C-C | methyl radical ([CH3]) + C[C](C)NC(Cl)C(N)n1ncc([N+](=O)[O-])n1 | 82.3 |
| C-N | tert-butyl radical (C[C](C)C) + [NH]C(Cl)C(N)n1ncc([N+](=O)[O-])n1 | 88.8 |
| C-N | CC(C)(C)[NH] + NC([CH]Cl)n1ncc([N+](=O)[O-])n1 | 89.0 |
| C-Cl | CC(C)(C)N[CH]C(N)n1ncc([N+](=O)[O-])n1 + chlorine atom ([Cl]) | 80.1 |
| C-C | CC(C)(C)N[CH]Cl + N[CH]n1ncc([N+](=O)[O-])n1 | 76.6 |
| C-N | CC(C)(C)NC(Cl)[CH]n1ncc([N+](=O)[O-])n1 + amino radical ([NH2]) | 90.8 |
| C-H | [CH2]C(C)(C)NC(Cl)C(N)n1ncc([N+](=O)[O-])n1 + hydrogen atom ([H]) | 102.5 |
| N-H | CC(C)(C)[N]C(Cl)C(N)n1ncc([N+](=O)[O-])n1 + hydrogen atom ([H]) | 102.4 |
| C-H | CC(C)(C)N[C](Cl)C(N)n1ncc([N+](=O)[O-])n1 + hydrogen atom ([H]) | 96.0 |
| N-H | CC(C)(C)NC(Cl)C([NH])n1ncc([N+](=O)[O-])n1 + hydrogen atom ([H]) | 105.5 |
| C-H | CC(C)(C)NC(Cl)C(N)n1n[c]c([N+](=O)[O-])n1 + hydrogen atom ([H]) | 121.8 |

### CC(C)(C)NC(OC(=O)C1OCCS1)n1nnnc1Cl

| bond | radicals formed | bond dissociation enthalpy (kcal/mol) |
| --- | --- | --- |
| C-C | methyl radical ([CH3]) + C[C](C)NC(OC(=O)C1OCCS1)n1nnnc1Cl | 84.6 |
| C-N | tert-butyl radical (C[C](C)C) + [NH]C(OC(=O)C1OCCS1)n1nnnc1Cl | 89.6 |
| C-N | CC(C)(C)[NH] + O=C(O[CH]n1nnnc1Cl)C1OCCS1 | 89.9 |
| C-O | CC(C)(C)NC([O])n1nnnc1Cl + O=[C]C1OCCS1 | 96.0 |
| C-C | CC(C)(C)NC(O[C]=O)n1nnnc1Cl + [CH]1OCCS1 | 84.6 |
| C-N | CC(C)(C)N[CH]OC(=O)C1OCCS1 + ClC1=NN=N[N]1 | 91.2 |
| C-Cl | CC(C)(C)NC(OC(=O)C1OCCS1)n1[c]nnn1 + chlorine atom ([Cl]) | 100.7 |
| C-H | [CH2]C(C)(C)NC(OC(=O)C1OCCS1)n1nnnc1Cl + hydrogen atom ([H]) | 102.4 |
| N-H | CC(C)(C)[N]C(OC(=O)C1OCCS1)n1nnnc1Cl + hydrogen atom ([H]) | 101.9 |
| C-H | CC(C)(C)N[C](OC(=O)C1OCCS1)n1nnnc1Cl + hydrogen atom ([H]) | 96.3 |
| C-H | CC(C)(C)NC(OC(=O)[C]1OCCS1)n1nnnc1Cl + hydrogen atom ([H]) | 82.0 |
| C-H | CC(C)(C)NC(OC(=O)C1O[CH]CS1)n1nnnc1Cl + hydrogen atom ([H]) | 95.5 |
| C-H | CC(C)(C)NC(OC(=O)C1OC[CH]S1)n1nnnc1Cl + hydrogen atom ([H]) | 93.4 |